**Isomers, calculated (gas phase, 298.15 K)**

**C14H12O3 (±0.7 kcal/mol)**

isomer	relative enthalpy (kcal/mol)
COc1ccc(-c2cccc(C(=O)O)c2)cc1	0.0
O=C1OC[C@H](c2ccco2)[C@H]1c1ccccc1	17.4
O=C(O)C/C=C/c1cccc(-c2ccco2)c1	17.7
O=C(CC(=O)c1ccco1)Cc1ccccc1	25.9

**C9H15F (±0.2 kcal/mol)**

isomer	relative enthalpy (kcal/mol)
F[C@H]1C[C@@H]2CCCCC[C@@H]21	0.0
F[C@H]1C[C@H]2CCCCC[C@H]21	0.4
F[C@H]1C[C@H]2CCCCC[C@@H]21	1.0
F[C@H]1C[C@@H]2CCCCC[C@H]21	2.6

**C15H27NS (±0.3 kcal/mol)**

isomer	relative enthalpy (kcal/mol)
C1CCC[C@H]2[C@H](CC1)CSC[C@H]1CCCN[C@@H]12	0.0
C1CCC[C@H]2[C@@H](CC1)CSC[C@H]1CCCN[C@@H]12	2.5
C1CCC[C@H]2[C@H](CC1)CSC[C@H]1CCCN[C@H]12	3.5
C1CCC[C@H]2[C@@H](CC1)CSC[C@H]1CCCN[C@H]12	4.1

**C16H28N2O3S (±0.3 kcal/mol)**

isomer	relative enthalpy (kcal/mol)
CC(=O)N[C@H]1C[C@]1(OC[C@@H]1C[C@H]2CNCC[C@H]2S1)OC(C)C	0.0
CC(=O)N[C@H]1C[C@]1(OC[C@H]1C[C@@H]2CNCC[C@@H]2S1)OC(C)C	0.2
CC(=O)N[C@H]1C[C@@]1(OC[C@H]1C[C@H]2CNCC[C@@H]2S1)OC(C)C	1.6
CC(=O)N[C@H]1C[C@@]1(OC[C@H]1C[C@@H]2CNCC[C@@H]2S1)OC(C)C	2.4

**C11H15O3P (±0.7 kcal/mol)**

isomer	relative enthalpy (kcal/mol)
O=P(O)(O)[C@H]1CCC[C@H]1c1ccccc1	0.0
COP(=O)(/C=C/Cc1ccccc1)OC	39.1
COP(=O)(OC)c1ccc(C2CC2)cc1	45.4
CP(C)[C@H](COc1ccccc1)C(=O)O	74.2
CP(C)COC(=O)OCc1ccccc1	75.5
CP(C)COC(=O)COc1ccccc1	87.5
CP(C)[C@H](O)C(=O)COc1ccccc1	94.6
C=C[C@H](OC(=O)Cc1ccco1)P(C)C	104.4

**C8H13NO4 (±0.2 kcal/mol)**

isomer	relative enthalpy (kcal/mol)
COCCC(=O)/C=C(/O)NC(C)=O	0.0
COCCC(=O)/C=C(\O)NC(C)=O	1.5